Bond dissociation enthalpies, calculated (isolated molecules, 298.15 K, ±1.9 kJ/mol)

Oc1ccccc1O:

| bond | radicals formed | bond dissociation enthalpy (kJ/mol) |
| --- | --- | --- |
| C-H | Oc1c[c]ccc1O + [H] (hydrogen atom) | 475 |
| C-H | Oc1[c]cccc1O + [H] (hydrogen atom) | 474 |
| C-O | [OH] (hydroxyl radical) + Oc1[c]cccc1 | 470 |
| O-H | [O]c1ccccc1O + [H] (hydrogen atom) | 332 |

Sc1ccccc1Br:

| bond | radicals formed | bond dissociation enthalpy (kJ/mol) |
| --- | --- | --- |
| C-H | Sc1cc[c]cc1Br + [H] (hydrogen atom) | 475 |
| C-H | Sc1ccc[c]c1Br + [H] (hydrogen atom) | 475 |
| C-H | Sc1c[c]ccc1Br + [H] (hydrogen atom) | 474 |
| C-H | Sc1[c]cccc1Br + [H] (hydrogen atom) | 471 |
| C-S | [SH] (sulfanyl radical) + Brc1[c]cccc1 | 371 |
| S-H | [S]c1ccccc1Br + [H] (hydrogen atom) | 345 |
| C-Br | Sc1[c]cccc1 + [Br] (bromine atom) | 343 |